Conformers (calculated, gas phase, atoms numbered as in the SMILES, hydrogens last, ±0.4 kJ/mol)

**C#C[C@@]1(/C=N/O)C[C@H]2CNCC[C@@]2(C(F)(F)F)C[C@@H]1CC**

{"conformer": "1", "shape": "C2-C3-C4-N5 118°; C4-N5-O6-H24 -180°; C12-C13-C14-F15 61°; C18-C19-C20-C21 75°; C2 on C3 equatorial; C4 on C3 axial; C9 on C8 equatorial; C12 on C13 axial; C14 on C13 equatorial; C20 on C19 equatorial; C7 on C8 axial; C14 on C13 axial; C18 on C13 equatorial", "energy_above_the_lowest_kj_per_mol": 0.00}
{"conformer": "2", "shape": "C2-C3-C4-N5 -129°; C4-N5-O6-H24 179°; C12-C13-C14-F15 -178°; C18-C19-C20-C21 71°; C2 on C3 equatorial; C4 on C3 axial; C9 on C8 equatorial; C12 on C13 axial; C14 on C13 equatorial; C20 on C19 equatorial; C7 on C8 axial; C14 on C13 axial; C18 on C13 equatorial", "energy_above_the_lowest_kj_per_mol": 4.42}
{"conformer": "3", "shape": "C2-C3-C4-N5 -3°; C4-N5-O6-H24 -180°; C12-C13-C14-F15 62°; C18-C19-C20-C21 68°; C2 on C3 equatorial; C4 on C3 axial; C9 on C8 equatorial; C12 on C13 axial; C14 on C13 equatorial; C20 on C19 equatorial; C7 on C8 axial; C14 on C13 axial; C18 on C13 equatorial", "energy_above_the_lowest_kj_per_mol": 6.46}
{"conformer": "4", "shape": "C2-C3-C4-N5 -7°; C4-N5-O6-H24 -179°; C12-C13-C14-F15 -57°; C18-C19-C20-C21 175°; C2 on C3 equatorial; C4 on C3 axial; C9 on C8 equatorial; C12 on C13 axial; C14 on C13 equatorial; C20 on C19 equatorial; C7 on C8 axial; C14 on C13 axial; C18 on C13 equatorial", "energy_above_the_lowest_kj_per_mol": 13.79}

**C#C[C@@]1(/C=N/O)C[C@H]2CNCC[C@@]2(C(F)(F)F)C[C@H]1CC**

{"conformer": "1", "shape": "C2-C3-C4-N5 -138°; C4-N5-O6-H24 -178°; C12-C13-C14-F15 65°; C18-C19-C20-C21 -75°", "energy_above_the_lowest_kj_per_mol": 0.00}
{"conformer": "2", "shape": "C2-C3-C4-N5 5°; C4-N5-O6-H24 180°; C12-C13-C14-F15 66°; C18-C19-C20-C21 -70°", "energy_above_the_lowest_kj_per_mol": 0.61}
{"conformer": "3", "shape": "C2-C3-C4-N5 173°; C4-N5-O6-H24 179°; C12-C13-C14-F15 66°; C18-C19-C20-C21 -69°", "energy_above_the_lowest_kj_per_mol": 2.31}
{"conformer": "4", "shape": "C2-C3-C4-N5 16°; C4-N5-O6-H24 179°; C12-C13-C14-F15 66°; C18-C19-C20-C21 -176°", "energy_above_the_lowest_kj_per_mol": 5.11}
{"conformer": "5", "shape": "C2-C3-C4-N5 140°; C4-N5-O6-H24 180°; C12-C13-C14-F15 -53°; C18-C19-C20-C21 -144°", "energy_above_the_lowest_kj_per_mol": 7.06}

**N[C@@H](F)CCl**

{"conformer": "1", "shape": "H6-N1-C2-F3 59°; N1-C2-C4-Cl5 -56°", "energy_above_the_lowest_kj_per_mol": 0.00}
{"conformer": "2", "shape": "H6-N1-C2-F3 64°; N1-C2-C4-Cl5 176°", "energy_above_the_lowest_kj_per_mol": 4.69}
{"conformer": "3", "shape": "H6-N1-C2-F3 64°; N1-C2-C4-Cl5 69°", "energy_above_the_lowest_kj_per_mol": 4.87}
{"conformer": "4", "shape": "H6-N1-C2-F3 114°; N1-C2-C4-Cl5 67°", "energy_above_the_lowest_kj_per_mol": 14.01}
{"conformer": "5", "shape": "H6-N1-C2-F3 180°; N1-C2-C4-Cl5 174°", "energy_above_the_lowest_kj_per_mol": 23.05}

**Clc1nc(Oc2ccccc2)n[nH]1**

{"conformer": "1", "shape": "N3-C4-O5-C6 -175°; C4-O5-C6-C7 -121°", "energy_above_the_lowest_kj_per_mol": 0.00}
{"conformer": "2", "shape": "N3-C4-O5-C6 36°; C4-O5-C6-C7 -144°", "energy_above_the_lowest_kj_per_mol": 0.16}

**CS(=O)(=O)CC(=O)CCF**

{"conformer": "1", "shape": "C1-S2-C5-C6 70°; S2-C5-C6-O7 -85°; C5-C6-C8-C9 -176°; C6-C8-C9-F10 -177°", "energy_above_the_lowest_kj_per_mol": 0.00}
{"conformer": "2", "shape": "C1-S2-C5-C6 68°; S2-C5-C6-O7 -95°; C5-C6-C8-C9 24°; C6-C8-C9-F10 57°", "energy_above_the_lowest_kj_per_mol": 0.52}
{"conformer": "3", "shape": "C1-S2-C5-C6 -69°; S2-C5-C6-O7 92°; C5-C6-C8-C9 -91°; C6-C8-C9-F10 62°", "energy_above_the_lowest_kj_per_mol": 0.90}
{"conformer": "4", "shape": "C1-S2-C5-C6 -50°; S2-C5-C6-O7 106°; C5-C6-C8-C9 150°; C6-C8-C9-F10 -65°", "energy_above_the_lowest_kj_per_mol": 1.17}

**COC(=O)CC(=S)C=O**

{"conformer": "1", "shape": "C1-O2-C3-O4 0°; O2-C3-C5-C6 -170°; C3-C5-C6-S7 -115°; C5-C6-C8-O9 11°", "energy_above_the_lowest_kj_per_mol": 0.00}
{"conformer": "2", "shape": "C1-O2-C3-O4 3°; O2-C3-C5-C6 21°; C3-C5-C6-S7 -119°; C5-C6-C8-O9 4°", "energy_above_the_lowest_kj_per_mol": 2.58}
{"conformer": "3", "shape": "C1-O2-C3-O4 0°; O2-C3-C5-C6 -165°; C3-C5-C6-S7 123°; C5-C6-C8-O9 164°", "energy_above_the_lowest_kj_per_mol": 22.37}